Computed isomers (gas phase, 298.15 K)

C8H16F3NSi (±0.2 kcal/mol):

| isomer | relative enthalpy (kcal/mol) |
| --- | --- |
| CN(/C=C/[Si](C)(C)C)CC(F)(F)F | 0.0 |
| CN(/C=C\[Si](C)(C)C)CC(F)(F)F | 5.5 |

C11H11NO2 (±0.2 kcal/mol):

| isomer | relative enthalpy (kcal/mol) |
| --- | --- |
| COC/C(O)=C/c1ccc(C#N)cc1 | 0.0 |
| COC/C(O)=C\c1ccc(C#N)cc1 | 2.6 |

C11H9F5 (±0.7 kcal/mol):

| isomer | relative enthalpy (kcal/mol) |
| --- | --- |
| FC(F)C/C=C/c1ccc(C(F)(F)F)cc1 | 0.0 |
| FC(F)[C@H]1C[C@@H]1c1ccc(C(F)(F)F)cc1 | 8.2 |

C12H18N8O2S2 (±0.3 kcal/mol):

| isomer | relative enthalpy (kcal/mol) |
| --- | --- |
| Cn1nnnc1NS(=O)(=O)c1snc2c1CC[C@H]1C[C@@H](CN)[C@@H]1N2 | 0.0 |
| Cn1nnnc1NS(=O)(=O)c1snc2c1CC[C@H]1C[C@H](CN)[C@H]1N2 | 0.3 |
| Cn1nnnc1NS(=O)(=O)c1snc2c1CC[C@H]1C[C@@H](CN)[C@H]1N2 | 0.9 |
| Cn1nnnc1NS(=O)(=O)c1snc2c1CC[C@H]1C[C@H](CN)[C@@H]1N2 | 2.4 |

C7H10O2 (±0.4 kcal/mol):

| isomer | relative enthalpy (kcal/mol) |
| --- | --- |
| CC(=O)C/C(C)=C\C=O | 0.0 |
| C=C(/C=C\O)CC(C)=O | 6.8 |
| C=CCOC(=O)CC=C | 10.0 |
| C#CCC[C@H](C=O)CO | 35.2 |

C10H17NO2 (±0.2 kcal/mol):

| isomer | relative enthalpy (kcal/mol) |
| --- | --- |
| NC[C@]12CCC[C@H]1C[C@@H](C(=O)O)C2 | 0.0 |
| NC[C@]12CCC[C@H]1C[C@H](C(=O)O)C2 | 0.2 |
| NC[C@]12CCC[C@@H]1C[C@H](C(=O)O)C2 | 9.9 |
| NC[C@]12CCC[C@@H]1C[C@@H](C(=O)O)C2 | 11.0 |

C5H13NO2SSi (±0.2 kcal/mol):

| isomer | relative enthalpy (kcal/mol) |
| --- | --- |
| CN(/C=C/S(C)(=O)=O)C[SiH3] | 0.0 |
| CN(/C=C\S(C)(=O)=O)C[SiH3] | 6.0 |

C12H21NOS (±0.2 kcal/mol):

| isomer | relative enthalpy (kcal/mol) |
| --- | --- |
| CC(=O)[C@H]1CCN[C@H]2CCCCS[C@H]2C1 | 0.0 |
| CC(=O)[C@H]1CCN[C@H]2CCCCS[C@@H]2C1 | 1.1 |
| CC(=O)[C@H]1CCN[C@@H]2CCCCS[C@@H]2C1 | 1.6 |
| CC(=O)[C@H]1CCN[C@@H]2CCCCS[C@H]2C1 | 3.1 |